## Bonds broken and formed, computed (gas phase, 298.15 K, bond dissociation enthalpies in kJ/mol, ±3 kJ/mol)

CC(=O)NCNC(=O)c1cccc(C(C)(C)C)c1 + chlorine, ClCl -> CC(=O)NCNC(=O)c1cccc(C(C)(C)CCl)c1 + hydrogen chloride, Cl; broken C-H in CC(=O)NCNC(=O)c1cccc(C(C)(C)C)c1 428.4, Cl-Cl in chlorine, ClCl 242.0; formed C-Cl in CC(=O)NCNC(=O)c1cccc(C(C)(C)CCl)c1 358.3, H-Cl in hydrogen chloride, Cl 431.1; ΔH 670.4 - 789.4 = -119.0 kJ/mol

CC(=O)NCNC(=O)c1cccc(C(C)C)c1 + hydrogen sulfide, S -> CC(C)c1cccc(C(=O)NCS)c1 + acetamide, CC(N)=O; broken C-N in CC(=O)NCNC(=O)c1cccc(C(C)C)c1 390.8, S-H in hydrogen sulfide, S 380.5; formed C-S in CC(C)c1cccc(C(=O)NCS)c1 288.3, N-H in acetamide, CC(N)=O 466.9; ΔH 771.3 - 755.2 = 16.1 kJ/mol